# Conformers (computed, gas phase, atoms numbered as in the SMILES, hydrogens last, machine-learned potential, ±0.1 kcal/mol)

## CO[C@](O)(C[SiH3])[C@@H]1CO1

conformer: shape | ΔE (kcal/mol)
1: C1-O2-C3-O4 55°; O2-C3-O4-H13 70°; O2-C3-C5-Si6 -48°; O2-C3-C7-C8 2°; hydrogen bond O4-H···O9 2.27 Å | 0.00
2: C1-O2-C3-O4 -59°; O2-C3-O4-H13 -72°; O2-C3-C5-Si6 52°; O2-C3-C7-C8 -111° | 0.68
3: C1-O2-C3-O4 -59°; O2-C3-O4-H13 -78°; O2-C3-C5-Si6 -47°; O2-C3-C7-C8 -112° | 1.24
4: C1-O2-C3-O4 63°; O2-C3-O4-H13 152°; O2-C3-C5-Si6 -171°; O2-C3-C7-C8 -82°; hydrogen bond O4-H···O9 2.13 Å | 1.74
5: C1-O2-C3-O4 -39°; O2-C3-O4-H13 84°; O2-C3-C5-Si6 -45°; O2-C3-C7-C8 9° | 2.00

## Cl[C@H]1CCCS[C@H]1COc1nccnn1

1: S6-C7-C8-O9 -61°; C7-C8-O9-C10 103°; C8-O9-C10-N11 -174°; Cl1 on C2 equatorial; C8 on C7 axial | 0.00
2: S6-C7-C8-O9 64°; C7-C8-O9-C10 -179°; C8-O9-C10-N11 -179°; Cl1 on C2 equatorial; C8 on C7 axial | 0.51
3: S6-C7-C8-O9 -177°; C7-C8-O9-C10 -179°; C8-O9-C10-N11 178°; Cl1 on C2 axial; C8 on C7 equatorial | 0.74
4: S6-C7-C8-O9 64°; C7-C8-O9-C10 -179°; C8-O9-C10-N11 1°; Cl1 on C2 equatorial; C8 on C7 axial | 1.01
5: S6-C7-C8-O9 -71°; C7-C8-O9-C10 174°; C8-O9-C10-N11 179°; Cl1 on C2 equatorial; C8 on C7 axial | 1.29

## N#CC/C=N/Cc1cccs1

1: C2-C3-C4-N5 -129°; C4-N5-C6-C7 118°; N5-C6-C7-C8 -124° | 0.00
2: C2-C3-C4-N5 135°; C4-N5-C6-C7 -113°; N5-C6-C7-C8 -112° | 0.14
3: C2-C3-C4-N5 132°; C4-N5-C6-C7 121°; N5-C6-C7-C8 -115° | 0.20
4: C2-C3-C4-N5 -130°; C4-N5-C6-C7 -117°; N5-C6-C7-C8 -116° | 0.30
5: C2-C3-C4-N5 -125°; C4-N5-C6-C7 -113°; N5-C6-C7-C8 32° | 0.70